Deprotonation enthalpies, computed (isolated molecules, 298.15 K, machine-learned potential, ±0.5 kcal/mol)

C=CC(CCl)NC=CC#N

ion formed: atom, deprotonation enthalpy (kcal/mol)
C=CC(CCl)[N-]C=CC#N: N, 341.1

C=CC(CCl)NC=C[Si](C)(C)C

C=CC(CCl)[N-]C=C[Si](C)(C)C: N, 352.6

C=CC(CCl)NC=Cc1ccc(OC)cc1

C=CC(CCl)[N-]C=Cc1ccc(OC)cc1: N, 351.0

C=CC(CF)NC=CC#N

C=CC(CF)[N-]C=CC#N: N, 341.7

C=CC(CF)NC=CC(=O)O

C=CC(CF)NC=CC(=O)[O-]: O, 341.3
C=CC(CF)[N-]C=CC(=O)O: N, 345.1

C=CC(CN)NC=Cc1ccc(C)cc1

C=CC(CN)[N-]C=Cc1ccc(C)cc1: N, 354.0
C=CC(C[NH-])NC=Cc1ccc(C)cc1: N, 378.9

C=CC(CO)NC=CCC(C)=O

C=CC(CO)NC=C[CH-]C(C)=O: C, 344.6
C=CC(CO)NC=CCC([CH2-])=O: C, 350.8
C=CC(CO)[N-]C=CCC(C)=O: N, 352.5
C=CC(C[O-])NC=CCC(C)=O: O, 365.7

C=CC(CO)NC=CS(C)(=O)=O

C=CC(CO)[N-]C=CS(C)(=O)=O: N, 336.9
C=CC(C[O-])NC=CS(C)(=O)=O: O, 348.8
C=CC(CO)NC=CS([CH2-])(=O)=O: C, 362.8

C=CC(COC)NC=CC

C=CC(COC)[N-]C=CC: N, 368.3

C=CC(COC)NC=CC=O

C=CC(COC)[N-]C=CC=O: N, 347.4

C=CC(COC)NC=CCF

C=CC(COC)[N-]C=CCF: N, 357.8

C=CC(Cc1ccccc1)NC=CC(C)(C)C

C=CC(Cc1ccccc1)[N-]C=CC(C)(C)C: N, 362.3